Computed enthalpies of isomers (gas phase, 298.15 K)

C5H10F2O2 (±0.018 eV):

isomer: relative enthalpy (eV)
CC[C@H](O)[C@@H](O)C(F)F: 0.000
COC(CC(F)F)OC: 0.707
COC(CF)(CF)OC: 1.251

C13H15F2N3O4 (±0.014 eV):

COC(=O)[C@H]1CCc2nccnc2C[C@@]1(OC(N)=O)C(F)F: 0.000
COC(=O)[C@H]1CCc2nccnc2C[C@]1(OC(N)=O)C(F)F: 0.101

C7H4F6N4O4S (±0.014 eV):

O=[N+]([O-])CN/C=C(/OC(F)(F)F)c1nsnc1OC(F)(F)F: 0.000
O=[N+]([O-])CN/C=C(\OC(F)(F)F)c1nsnc1OC(F)(F)F: 0.045

C14H15N7O3 (±0.015 eV):

CC(=O)N/C(=C\c1cccc(N(C(N)=O)c2cnccn2)n1)NO: 0.000
CC(=O)N/C(=C/c1cccc(N(C(N)=O)c2cnccn2)n1)NO: 0.230

C6H15NSi (±0.008 eV):

CC(C)(C)C/N=C/[SiH3]: 0.000
CC(C)(C)C/N=C\[SiH3]: 0.087

C13H7F3 (±0.03 eV):

C#Cc1cccc2ccc(C(F)(F)F)cc12: 0.000
C#Cc1ccc2cccc(C(F)(F)F)c2c1: 0.088

C6H7Cl (±0.014 eV):

ClC1C=CCC=C1: 0.000
ClCC1C=CC=C1: 0.119
CC#C/C=C(\C)Cl: 1.073
CC#C/C=C\CCl: 1.248
C=CC=C=CCCl: 1.366
C=CC#CCCCl: 1.368
C#CC/C=C/CCl: 1.534
C=CCC#CCCl: 1.590
C#C[C@H](Cl)CC=C: 1.643
ClC=C=CC1CC1: 1.844
C=CCCC#CCl: 1.874
ClC[C@H]1[C@H]2C=C[C@H]21: 2.103

C4H4BNO5 (±0.02 eV):

O=C(O)c1cc(B(O)O)no1: 0.000
O=C(O)OB(O)c1ccon1: 0.079